**Computed enthalpies of homolysis (gas phase, 298.15 K, ±0.4 kcal/mol)**

**OCC1=CC1c1ccccc1**

bond: radicals formed | enthalpy of homolysis (kcal/mol)
C-O: [OH] (hydroxyl radical) + [CH2]C1=CC1c1ccccc1 | 78.3
C-C: [CH2]O + [C]1=CC1c1ccccc1 | 94.7
C-C: OCC1=C[CH]1 + [c]1ccccc1 (phenyl radical) | 105.1
O-H: [O]CC1=CC1c1ccccc1 + [H] (hydrogen atom) | 105.9
C-H: O[CH]C1=CC1c1ccccc1 + [H] (hydrogen atom) | 79.3
C-H: OCC1=[C]C1c1ccccc1 + [H] (hydrogen atom) | 106.9
C-H: OCC1=C[C]1c1ccccc1 + [H] (hydrogen atom) | 92.7
C-H: OCC1=CC1c1[c]cccc1 + [H] (hydrogen atom) | 112.5
C-H: OCC1=CC1c1c[c]ccc1 + [H] (hydrogen atom) | 112.3
C-H: OCC1=CC1c1cc[c]cc1 + [H] (hydrogen atom) | 113.0

**OCC1C=C1**

C-O: [OH] (hydroxyl radical) + [CH2]C1C=C1 | 89.8
C-C: [CH2]O + [CH]1C=C1 | 87.3
O-H: [O]CC1C=C1 + [H] (hydrogen atom) | 104.9
C-H: O[CH]C1C=C1 + [H] (hydrogen atom) | 91.3
C-H: OC[C]1C=C1 + [H] (hydrogen atom) | 99.5
C-H: OCC1[C]=C1 + [H] (hydrogen atom) | 107.5

**OCCC1=CC1**

C-O: [OH] (hydroxyl radical) + [CH2]CC1=CC1 | 95.0
C-C: [CH2]O + [CH2]C1=CC1 | 71.6
C-C: [CH2]CO + [C]1=CC1 | 102.3
O-H: [O]CCC1=CC1 + [H] (hydrogen atom) | 105.5
C-H: O[CH]CC1=CC1 + [H] (hydrogen atom) | 95.4
C-H: OC[CH]C1=CC1 + [H] (hydrogen atom) | 85.0
C-H: OCCC1=[C]C1 + [H] (hydrogen atom) | 108.1
C-H: OCCC1=C[CH]1 + [H] (hydrogen atom) | 98.8

**SC1C=C1**

C-S: [SH] (sulfanyl radical) + [CH]1C=C1 | 76.2
S-H: [S]C1C=C1 + [H] (hydrogen atom) | 83.9
C-H: S[C]1C=C1 + [H] (hydrogen atom) | 96.4
C-H: SC1[C]=C1 + [H] (hydrogen atom) | 106.3